Geometry (calculated, isolated molecules, Å, at the energy minimum)

11
C4H2F3NS
C 0.2120 -0.2551 -0.1357
C -1.1452 1.3730 -0.9486
H -1.8297 2.1985 -1.0483
F 0.6264 -0.7440 2.1091
H -0.9107 1.1056 1.2029
F 2.2558 -1.0298 0.7281
C -0.6638 0.8019 0.2002
C 0.9334 -1.1190 0.8618
F 0.6018 -2.4028 0.7338
S -0.4837 0.5669 -2.2861
N 0.4035 -0.4953 -1.4172
SMILES: FC(F)(F)c1ccsn1